Bonds broken and formed (calculated, gas phase, 298.15 K, bond dissociation enthalpies in kJ/mol, from a machine-learned potential, ±3 kJ/mol):

CCCOC(=O)C(N)c1ccccc1 + ammonia (N) → methylamine (CN) + CCOC(=O)C(N)c1ccccc1: ΔH 49.1 kJ/mol
  broken: C-C in CCCOC(=O)C(N)c1ccccc1 384.1, N-H in ammonia (N) 448.6
  formed: C-N in methylamine (CN) 352.4, C-H in CCOC(=O)C(N)c1ccccc1 431.2